Reaction energies, computed (isolated molecules, 298.15 K, ±2 kJ/mol)

reaction                                                                        type                                               reaction enthalpy (kJ/mol)  Gibbs energy of reaction (kJ/mol)
CCC(F)(F)F + CCS → CC(S)CC(F)(F)F + C (methane)                                 reverse of the exchange of groups with methane     -9                          1
CC(C)S + CC(F)(F)F → CC(S)CC(F)(F)F + C (methane)                               reverse of the exchange of groups with methane     1                           7
FC(F)(F)CC(S)CCl + Cl (hydrogen chloride) → CC(S)CC(F)(F)F + ClCl (chlorine)    reverse of the chlorination of a saturated carbon  118                         114
CC(S)(Cl)CC(F)(F)F + Cl (hydrogen chloride) → CC(S)CC(F)(F)F + ClCl (chlorine)  reverse of the chlorination of a saturated carbon  110                         105